Computed conformers of O=C(N[C@H]1OCCCS1)c1ccsn1 (gas phase, atoms numbered as in the SMILES, hydrogens last, ±0.4 kJ/mol)

conformer,shape,energy above the lowest (kJ/mol)
1,O1-C2-N3-C4 6°; C2-N3-C4-O5 98°; O1-C2-C10-C11 1°; N3 on C4 equatorial,0.00
2,O1-C2-N3-C4 -5°; C2-N3-C4-O5 82°; O1-C2-C10-C11 -3°; N3 on C4 axial,8.04
3,O1-C2-N3-C4 3°; C2-N3-C4-O5 89°; O1-C2-C10-C11 1°,13.90
4,O1-C2-N3-C4 6°; C2-N3-C4-O5 91°; O1-C2-C10-C11 1°,14.38
5,O1-C2-N3-C4 5°; C2-N3-C4-O5 -89°; O1-C2-C10-C11 0°; N3 on C4 axial,17.21